# Isomers, computed (isolated molecules, 298.15 K)

## C12H12O3 (±0.2 kcal/mol)

isomer: relative enthalpy (kcal/mol)
- O=C[C@H]1CC[C@H](Oc2ccccc2)C1=O: 0.0
- O=C[C@H]1CC[C@@H](Oc2ccccc2)C1=O: 0.3

## C9H10O2S (±0.5 kcal/mol)

- O=C(CS)OCc1ccccc1: 0.0
- COc1ccc(CC(=O)S)cc1: 9.6

## C11H15NO (±0.2 kcal/mol)

- C#CC[C@H](C=C)C[C@H](C=C)C(N)=O: 0.0
- C#CC[C@H](C=C)C[C@@H](C=C)C(N)=O: 0.9

## C11H8N2O5 (±0.8 kcal/mol)

- COC(=O)c1ocnc1OC(=O)c1ccncc1: 0.0
- O=C[C@H]1C(=O)NC(=O)[C@@H]1c1ccc([N+](=O)[O-])cc1: 33.1
- COC(=O)c1cc(-c2ccc([N+](=O)[O-])cc2)no1: 77.8
- C=C/C=C(/C(=O)[N+](=O)[O-])c1ccc([N+](=O)[O-])cc1: 137.1

## C7H12N2O (±0.2 kcal/mol)

- C/N=C(/CCC#N)COC: 0.0
- C/N=C(\CCC#N)COC: 0.3

## C13H22S2 (±0.2 kcal/mol)

- CS[C@H]1SC[C@H]2CC[C@H]3CCC[C@@H]3C[C@@H]21: 0.0
- CS[C@H]1SC[C@@H]2CC[C@H]3CCC[C@H]3C[C@@H]21: 0.7
- CS[C@H]1SC[C@H]2CC[C@@H]3CCC[C@H]3C[C@@H]21: 0.7
- CS[C@H]1SC[C@H]2CC[C@H]3CCC[C@@H]3C[C@H]21: 5.0